# Geometry (calculated, isolated molecules, Å, at the energy minimum)

## C/N=C(\CC(C)=O)Cc1ccc([N+](=O)[O-])cc1, C12H14N2O3

Rotational constants (GHz): 0.976, 0.266, 0.248

31
C12H14N2O3
C 0.9624 2.7597 -2.7786
N -0.1201 1.8222 -2.5602
C -0.5090 1.5241 -1.3893
C 0.0550 2.0340 -0.0787
C 1.3281 1.2949 0.3292
C 1.4380 0.8955 1.7741
O 2.1947 1.0592 -0.4807
C -1.6246 0.5131 -1.2478
C -1.2041 -0.6500 -0.3849
C -0.0850 -1.4074 -0.7426
C 0.3497 -2.4558 0.0542
C -0.3530 -2.7386 1.2167
N 0.1018 -3.8427 2.0710
O 1.0754 -4.4812 1.7006
O -0.5210 -4.0545 3.1016
C -1.4686 -2.0136 1.6012
C -1.8855 -0.9650 0.7903
H 0.6353 3.4913 -3.5154
H 1.3209 3.2754 -1.8864
H 1.8015 2.2123 -3.2033
H 0.3190 3.0902 -0.1555
H -0.6931 1.9400 0.7080
H 2.4286 0.5032 1.9801
H 1.2225 1.7458 2.4216
H 0.6857 0.1311 1.9824
H -1.8945 0.1780 -2.2477
H -2.4969 0.9952 -0.8004
H 0.4605 -1.1564 -1.6427
H 1.2161 -3.0437 -0.2042
H -1.9861 -2.2708 2.5119
H -2.7536 -0.3857 1.0756

## CC(=O)O[C@@H](CCCO)N=O, C6H11NO4

Rotational constants (GHz): 1.952, 0.541, 0.467

22
C6H11NO4
C 3.4285 0.2844 1.0380
C 2.4087 -0.7054 0.5724
O 2.4786 -1.8991 0.6731
O 1.3478 -0.0675 0.0081
C 0.3892 -0.8999 -0.5942
C -0.8795 -0.1138 -0.8290
C -1.5161 0.3513 0.4726
C -2.8157 1.0865 0.2349
O -3.7215 0.1772 -0.3763
N 0.8478 -1.4279 -1.9226
O 1.9686 -1.1091 -2.2156
H 3.8540 0.7832 0.1692
H 2.9579 1.0419 1.6602
H 4.2074 -0.2310 1.5878
H 0.2172 -1.7965 0.0046
H -0.6433 0.7449 -1.4623
H -1.5743 -0.7473 -1.3778
H -1.7157 -0.5098 1.1139
H -0.8310 1.0092 1.0086
H -2.6424 1.9505 -0.4148
H -3.2159 1.4486 1.1852
H -4.5504 0.6297 -0.5360

## C#Cc1cc(CCO)c2n[nH]nc2c1CC, C12H13N3O

Rotational constants (GHz): 0.871, 0.395, 0.282

29
C12H13N3O
C -4.1432 0.4457 -0.2423
C -2.9461 0.2970 -0.1858
C -1.5249 0.1397 -0.1209
C -0.7128 1.1990 -0.6523
C 0.6571 1.1895 -0.6403
C 1.4704 2.3259 -1.1928
C 2.4978 1.9364 -2.2615
O 3.7474 1.5452 -1.7343
C 1.2300 0.0255 -0.0617
N 2.5261 -0.3109 0.0947
N 2.4486 -1.4923 0.6792
N 1.2551 -1.9854 0.9339
C 0.4372 -1.0216 0.4603
C -0.9781 -0.9947 0.4457
C -1.7809 -2.1013 1.0561
C -2.0114 -1.8635 2.5493
H -5.1956 0.5759 -0.2919
H -1.2301 2.0499 -1.0755
H 2.0115 2.8288 -0.3878
H 0.7754 3.0516 -1.6176
H 2.0793 1.1581 -2.9089
H 2.7024 2.8067 -2.8825
H 3.5998 0.8209 -1.1144
H 3.2809 -2.0000 0.9262
H -2.7390 -2.1746 0.5429
H -1.2492 -3.0420 0.9131
H -1.0617 -1.7924 3.0779
H -2.5844 -2.6805 2.9848
H -2.5617 -0.9367 2.7064

## CC(C)[C@@H]1C=CC=CC1=O, C9H12O

Rotational constants (GHz): 1.974, 1.185, 0.919

22
C9H12O
C 1.2041 0.8501 -1.1372
C 0.1997 1.3518 -0.1068
C 0.8940 2.1260 1.0050
C -0.6637 0.1943 0.4545
C 0.1505 -0.8642 1.1281
C 0.1060 -2.1529 0.7629
C -0.7587 -2.5930 -0.3209
C -1.5571 -1.7382 -0.9887
C -1.5864 -0.3129 -0.6486
O -2.3220 0.4632 -1.2353
H 1.7529 1.6867 -1.5684
H 1.9276 0.1740 -0.6794
H 0.7117 0.3182 -1.9515
H -0.5090 2.0149 -0.6050
H 1.6374 1.5140 1.5173
H 1.4144 2.9901 0.5928
H 0.1788 2.4845 1.7456
H -1.3287 0.6414 1.2029
H 0.7963 -0.5574 1.9405
H 0.7117 -2.8897 1.2711
H -0.7543 -3.6418 -0.5871
H -2.2052 -2.0591 -1.7918

## CC(=O)NC[C@@H](O)[S@@](C)=O, C5H11NO3S

Rotational constants (GHz): 2.019, 0.753, 0.687

21
C5H11NO3S
C 2.3125 -1.4098 1.4663
C 1.7942 -0.1275 0.8789
O 2.4308 0.5076 0.0401
N 0.5803 0.2765 1.3183
C -0.0652 1.4334 0.7312
C -0.7273 1.1430 -0.6119
O 0.1492 0.6111 -1.5521
S -2.1794 0.0498 -0.2873
C -2.3732 -0.5307 -1.9661
O -1.7273 -1.1167 0.5248
H 1.7823 -1.6999 2.3694
H 3.3721 -1.2948 1.6752
H 2.1987 -2.1941 0.7195
H -0.0345 -0.4316 1.6905
H -0.8089 1.8107 1.4323
H 0.6923 2.2018 0.5849
H -1.1972 2.0597 -0.9901
H 1.0507 0.6366 -1.1861
H -1.4542 -1.0264 -2.2643
H -2.5814 0.3196 -2.6140
H -3.2143 -1.2182 -1.9598